Enthalpies of isomers, calculated (isolated molecules, 298.15 K, ±0.01 eV)

C11H14OS

isomer: relative enthalpy (eV)
C/C(=C/Cc1ccccc1)[S@@](C)=O: 0.041
C/C(=C\Cc1ccccc1)[S@@](C)=O: 0.000

C9H9F3

C=C[C@H]1C=C[C@@H](C(F)(F)F)C=C1: 0.000
C=C[C@H]1C=C[C@H](C(F)(F)F)C=C1: 0.009

C9H16O

O[C@@H]1CCC[C@@H](C2CC2)C1: 0.016
O[C@@H]1CCC[C@H](C2CC2)C1: 0.000

C9H11NO2Si

O=C(/C=C\[C@@H](O)[SiH3])c1ccncc1: 0.034
O=C(/C=C/[C@@H](O)[SiH3])c1ccncc1: 0.000